One bond to hydrogen stretched or pressed: calculated positions (Å) and forces (eV/Å, ±0.009); atoms in the order of the SMILES, hydrogens last

molecule                             bond     relaxed length (Å)  length (Å)  force on H, away from its neighbour (eV/Å)  energy above the relaxed shape (eV)
Cc1ccc([C@H](O)C(=O)C[S@@](C)=O)cc1  C10–H23  1.090               1.198       -2.670                                      0.161

**Cc1ccc([C@H](O)C(=O)C[S@@](C)=O)cc1**

atom  x (Å)   y (Å)   z (Å)   Fx (eV/Å)  Fy (eV/Å)  Fz (eV/Å)
C1    4.127   -0.317  -0.398  -0.018     -0.037     0.017
C2    2.648   -0.231  -0.650  0.017      -0.016     -0.006
C3    2.003   0.999   -0.732  0.019      0.045      0.010
C4    0.629   1.083   -0.938  0.002      -0.010     -0.013
C5    -0.134  -0.072  -1.065  -0.031     -0.024     0.011
C6    -1.644  0.005   -1.268  0.014      -0.003     -0.004
O7    -2.137  1.303   -1.433  0.030      0.040      0.015
C8    -2.361  -0.743  -0.134  -0.056     0.074      -0.058
O9    -2.270  -1.943  -0.009  -0.004     -0.006     0.028
C10   -3.209  0.054   0.840   -1.520     1.473      -1.157
S11   -2.290  1.160   1.948   -0.061     0.072      -0.059
C12   -0.988  0.025   2.429   0.023      -0.010     -0.020
O13   -1.655  2.213   1.102   -0.002     -0.014     0.017
C14   0.506   -1.312  -1.000  0.008      0.028      0.001
C15   1.877   -1.385  -0.795  -0.007     -0.024     0.001
H16   4.569   -1.156  -0.935  -0.007     0.015      0.002
H17   4.631   0.595   -0.711  0.012      0.016      -0.007
H18   4.331   -0.463  0.664   0.002      0.002      -0.012
H19   2.579   1.911   -0.636  -0.010     -0.020     -0.006
H20   0.159   2.052   -1.002  -0.006     0.013      0.004
H21   -1.898  -0.547  -2.174  -0.003     0.003      0.002
H22   -1.905  1.818   -0.638  -0.014     -0.025     -0.028
H23   -3.965  0.782   0.263   1.687      -1.627     1.279
H24   -3.755  -0.642  1.476   -0.055     0.034      -0.029
H25   -1.436  -0.860  2.877   -0.009     -0.012     0.005
H26   -0.383  -0.238  1.563   0.003      0.005      0.005
H27   -0.382  0.554   3.161   -0.010     -0.002     -0.001
H28   -0.072  -2.220  -1.105  0.000      -0.001     0.000
H29   2.356   -2.355  -0.754  -0.003     0.010      0.002